## Computed tautomers (isolated molecules, 298.15 K, from a machine-learned potential, ±0.4 kcal/mol)

tautomer A,tautomer B,ΔH (A to B) (kcal/mol),ΔG (A to B) (kcal/mol),B at equilibrium (%)
OOC(O)=CC1CC1,O=C(CC1CC1)OO,-25.9,-25.6,>99
OCCC=C(O)OO,O=C(CCCO)OO,-23.3,-23.0,>99
OOC(O)=CCCl,O=C(CCCl)OO,-25.6,-25.1,>99